Computed geometry and vibrations of C=C[C@@H](O/C=C/O)[Si](C)(C)C, C8H16O2Si (isolated molecules, Å, at the energy minimum)

27
C8H16O2Si
C 0.6136 -1.7386 -1.8779
C 0.7881 -1.4099 -0.5987
C 0.4922 -0.0703 -0.0043
O 0.2499 0.9463 -0.9796
C 1.3419 1.5044 -1.5870
C 2.6118 1.1091 -1.4913
O 3.6613 1.7390 -2.1130
Si -1.0835 -0.1072 1.0702
C -2.5306 -0.4607 -0.0456
C -1.2542 1.5609 1.8842
C -0.8804 -1.4496 2.3531
H 0.8201 -2.7393 -2.2274
H 0.2754 -1.0073 -2.5982
H 1.1336 -2.1582 0.1075
H 1.3321 0.2386 0.6337
H 1.0566 2.3552 -2.1924
H 2.9343 0.2462 -0.9332
H 3.3281 2.5000 -2.5943
H -2.6041 0.2978 -0.8252
H -2.4182 -1.4312 -0.5298
H -3.4669 -0.4665 0.5144
H -2.1379 1.5968 2.5230
H -1.3488 2.3431 1.1308
H -0.3855 1.7917 2.5021
H -0.8232 -2.4360 1.8917
H -1.7285 -1.4532 3.0397
H 0.0227 -1.3009 2.9472

Vibrational wavenumbers, cm⁻¹: 39, 54, 90, 90, 132, 136, 150, 160, 163, 166, 188, 208, 215, 244, 271, 296, 314, 370, 379, 548, 612, 644, 655, 681, 702, 705, 737, 767, 789, 818, 867, 868, 879, 907, 928, 934, 985, 1018, 1097, 1122, 1186, 1203, 1285, 1287, 1288, 1294, 1315, 1339, 1346, 1398, 1445, 1456, 1461, 1462, 1467, 1471, 1479, 1683, 1722, 2976, 3027, 3030, 3031, 3108, 3111, 3114, 3115, 3120, 3122, 3143, 3158, 3178, 3244, 3248, 3831
Zero-point energy: 587 kJ/mol
Entropy at 298.15 K (vibrations below 60 cm^-1 counted as 60): 520.5 J/(mol K)
Rotational constants (GHz): 1.484, 0.533, 0.476